## Isomers (computed, gas phase, 298.15 K, ±0.2 kcal/mol)

### C8H9F3O

isomer	ΔH relative to the lowest isomer listed (kcal/mol)
C=C/C=C(/OC(F)(F)F)C1CC1	1.7
C=C/C=C(\OC(F)(F)F)C1CC1	0.0

### C7H12F3N

isomer	ΔH relative to the lowest isomer listed (kcal/mol)
CCCN(C)/C=C\C(F)(F)F	4.9
CCCN(C)/C=C/C(F)(F)F	0.0

### C8H13N3O4S

isomer	ΔH relative to the lowest isomer listed (kcal/mol)
OC[C@H](O[C@@H]1CC[C@@H](O)OC1)c1nnns1	2.3
OC[C@H](O[C@H]1CC[C@H](O)OC1)c1nnns1	1.8
OC[C@H](O[C@H]1CC[C@@H](O)OC1)c1nnns1	0.2
OC[C@H](O[C@@H]1CC[C@H](O)OC1)c1nnns1	0.0

### C7H12O4

isomer	ΔH relative to the lowest isomer listed (kcal/mol)
CO[C@H]1CCC[C@@H](C(=O)O)O1	1.3
CO[C@H]1CCC[C@H](C(=O)O)O1	0.0

### C7H13N

isomer	ΔH relative to the lowest isomer listed (kcal/mol)
C=C[C@H]1CCC[C@H]1N	0.8
C=C[C@H]1CCC[C@@H]1N	0.0

### C9H16FNO2

isomer	ΔH relative to the lowest isomer listed (kcal/mol)
CC(=O)N[C@H]1[C@H](O)[C@H](C)CC[C@@H]1F	4.8
CC(=O)N[C@H]1[C@@H](O)[C@H](C)CC[C@@H]1F	3.2
CC(=O)N[C@H]1[C@H](O)[C@@H](C)CC[C@@H]1F	1.1
CC(=O)N[C@H]1[C@H](O)[C@@H](C)CC[C@H]1F	0.0